# Computed geometry (isolated molecules, Å, at the energy minimum)

32
C11H20O
H -0.234 2.895 -2.550
H 0.618 -0.553 -1.286
H -2.460 -1.666 1.071
H 1.751 -1.036 1.481
C -0.669 1.249 0.487
H 0.898 -3.837 0.963
H 1.418 1.386 0.908
H -0.306 -2.297 2.145
H -1.612 -0.248 -0.770
H -0.870 1.655 1.487
H 0.650 -0.166 2.525
O -0.225 -2.327 0.099
H -1.739 2.796 -0.566
C 0.732 0.620 0.526
C -0.339 -1.586 1.308
C -0.718 2.410 -0.506
C 0.771 -0.554 1.509
H 0.770 -3.826 -0.809
H 1.877 2.224 -1.435
H -1.901 -0.486 2.255
H 1.554 1.167 -2.801
C 1.231 0.249 -0.873
H -0.094 3.224 -0.125
H -0.878 1.279 -2.338
C -1.699 -0.911 1.268
C -1.743 0.195 0.218
H -2.726 0.672 0.225
C -0.213 2.024 -1.893
H 2.249 -0.141 -0.794
H 1.829 -2.663 0.007
C 0.879 -3.200 0.073
C 1.197 1.451 -1.809

Structure: CO[C@@H]1CC[C@@H]2CCCC[C@@H]2C1

32
C11H20O
H 2.450 2.503 0.636
H -2.072 -1.441 2.118
C 2.130 0.487 1.304
C 1.146 1.106 -1.386
H -1.187 -0.230 -1.889
C -3.553 -1.622 -1.391
C 2.632 1.190 -1.055
H 3.116 1.944 -1.678
H 0.380 -1.594 1.701
C -1.060 0.013 -0.832
H 1.002 0.848 -2.438
C -1.566 -0.688 1.513
H -1.381 -2.007 -0.168
C -1.780 -1.003 0.046
H 0.684 2.087 -1.235
H -1.523 0.990 -0.665
C -0.082 -0.612 1.850
H -3.178 -2.649 -1.446
H 2.577 -0.502 1.152
H 3.107 0.233 -1.289
C 0.428 0.089 -0.504
H 2.262 0.734 2.359
H 3.910 1.528 0.656
C 0.643 0.406 0.977
H -4.638 -1.638 -1.420
H 0.198 1.393 1.166
C 2.845 1.504 0.422
H 0.874 -0.898 -0.694
H 0.052 -0.361 2.904
O -3.181 -1.013 -0.177
H -3.188 -1.070 -2.261
H -2.046 0.272 1.723

Structure: CO[C@@H]1CC[C@H]2CCCC[C@@H]2C1

35
C12H22O
C 2.322 -0.584 -2.346
C 2.961 0.065 -1.116
H 3.594 -0.674 -0.619
C -0.416 -0.008 -0.643
H -3.860 0.756 2.751
H 0.201 1.169 1.806
H -2.882 -0.990 1.621
C -2.020 -0.391 1.299
H 2.550 0.890 0.804
C -1.659 -0.741 -0.130
H -1.096 -0.113 -2.654
C 1.036 0.088 -2.826
H -3.352 2.411 2.352
H 1.080 -1.286 0.241
H 1.113 1.175 -2.737
H 3.058 -0.595 -3.151
H 0.906 -0.122 -3.889
H -2.307 1.382 3.344
H 1.595 1.605 -0.465
C 1.983 0.650 -0.099
H -0.636 -1.743 2.189
H 3.628 0.867 -1.439
C -0.206 -0.425 -2.100
H -2.508 -0.519 -0.779
C -3.005 1.392 2.503
C 0.787 -0.228 0.288
O -2.398 0.980 1.302
H -1.482 -1.821 -0.184
C 0.396 0.094 1.734
H 1.244 -0.118 2.388
H 2.093 -1.631 -2.133
C -0.831 -0.667 2.210
H -1.066 -0.413 3.245
H -0.190 -1.520 -2.148
H -0.632 1.066 -0.621

Structure: CO[C@@H]1CC[C@@H]2CCCCC[C@H]2C1

35
C12H22O
H 1.491 0.379 -1.158
C 0.927 -0.368 0.775
C -0.954 1.297 0.226
H 2.612 -0.788 -0.497
H -1.290 -1.407 -4.078
H -1.871 1.790 2.091
C 0.860 -1.655 -1.419
C -1.155 2.250 1.404
H 1.331 -1.744 -2.399
H -0.197 1.700 -0.454
C 1.700 0.728 1.520
C -1.086 -2.380 -3.621
H -1.752 -3.122 -4.054
C -0.587 -0.124 0.681
H -2.311 -1.015 -0.279
H 1.717 1.847 3.344
H -0.055 -2.662 -3.846
C 1.548 -0.566 -0.607
C 0.970 1.447 2.656
H 2.622 0.282 1.900
C -1.242 -1.211 -0.176
H -1.138 -2.182 0.317
H 0.368 0.743 3.236
H -1.001 -0.242 1.686
H 1.049 -1.307 1.327
H -1.884 1.257 -0.345
H 2.017 1.488 0.798
C -0.622 -1.339 -1.553
H -1.619 3.172 1.049
H -0.174 3.232 3.028
H 0.740 3.249 1.536
H -0.738 -0.392 -2.102
O -1.342 -2.352 -2.237
H 0.955 -2.623 -0.920
C 0.112 2.617 2.171

Structure: CO[C@@H]1CC[C@H]2CCCCC[C@H]2C1

59
C18H35N3O3
H 0.760 3.837 -2.185
H 1.466 -0.717 -3.042
H -2.050 -4.531 3.658
H 0.759 2.154 -0.044
H -1.955 -3.781 1.481
H -1.606 -2.025 -0.049
C -1.786 5.897 -0.352
H -0.717 3.444 -3.041
H 2.022 -1.001 1.570
H -2.558 2.337 -1.396
C 2.535 -0.996 0.604
C 0.071 -4.389 3.065
N -1.722 1.867 0.510
H -1.880 -0.168 0.823
H 4.092 0.423 0.101
O -0.301 -3.567 -0.405
N 1.722 -1.586 -0.458
H 1.388 -2.678 2.825
H 1.318 -3.718 1.406
H -0.415 -1.446 2.129
H 1.793 -2.594 -0.430
H -0.534 -3.478 -1.334
C 3.017 0.437 0.286
H -2.897 3.465 -0.095
H 0.430 0.216 1.032
H 0.859 1.521 -2.895
H 1.307 -2.462 -2.834
C 0.071 0.191 -0.000
C 0.751 -1.530 -2.942
C -0.986 3.761 -0.967
C -0.570 -2.291 0.171
O -0.169 -1.325 -1.886
C 0.323 -1.234 -0.522
N -1.697 -3.081 2.171
H -0.355 3.939 -0.089
H 3.397 -1.651 0.718
C -1.299 -3.794 3.385
C -2.119 2.830 -0.520
O -1.517 5.007 -1.409
C -0.152 3.238 -2.129
H -0.870 6.145 0.193
C -1.435 0.497 0.083
C 2.329 1.052 -0.923
H 0.141 -1.578 -3.841
C 0.833 1.314 -0.738
H -0.060 -5.296 2.474
H 2.861 1.072 1.161
H -2.198 6.802 -0.790
H 0.654 -4.642 3.950
H 2.809 2.005 -1.163
H -2.448 1.832 1.206
C -0.460 -2.441 1.681
H -1.915 0.268 -0.874
H -1.220 -3.071 4.201
H -0.714 1.170 -2.261
C 0.729 -3.293 2.214
C 0.185 1.751 -2.067
H -2.511 5.491 0.360
H 2.493 0.399 -1.778

Structure: CO[C@@H]1CC[C@@H]2CCCN[C@@](OC)([C@@H](O)[C@@H]3CCCN3)[C@@H]2CNC1

41
C14H22N2O2S
C 0.807 -0.056 -0.972
N 0.020 2.879 0.190
H -0.461 0.403 1.896
C 1.522 -0.163 1.282
C -0.492 -0.299 -0.157
C 1.690 -0.166 -3.146
C -1.071 3.613 1.992
H 2.920 -0.188 -0.404
C -1.468 0.912 -0.310
H -1.485 4.087 2.860
C 0.334 -2.971 1.790
H -1.438 -1.819 2.151
H 1.724 0.902 1.404
H -0.829 1.658 -2.245
H 1.991 -1.679 -0.202
H 0.951 1.024 -1.088
H -2.170 0.517 -2.342
O -1.719 2.506 1.521
H 2.051 -0.691 2.075
S -0.462 -3.860 0.433
H -2.411 0.622 0.161
H 1.645 0.925 -3.226
C -0.012 3.846 1.190
C -0.001 -0.410 1.332
N -0.521 -2.768 -0.827
C -0.357 -1.660 2.150
H 0.329 -2.662 -1.357
H -2.447 2.161 -1.772
H -2.110 -1.726 -0.029
H -0.084 -1.416 3.181
C -1.260 -1.527 -0.684
O 0.703 -0.643 -2.259
C 1.950 -0.592 -0.116
H 0.261 -3.669 2.627
C -1.745 1.328 -1.759
H 0.721 4.629 1.249
H -1.655 -1.278 -1.667
H 2.695 -0.451 -2.825
C -0.998 2.118 0.436
H 1.395 -2.825 1.585
H 1.489 -0.606 -4.118

Structure: CO[C@@H]1CC[C@@H]2CCSNC[C@@]21[C@H](C)c1ncco1